## Acidities, computed (gas phase, 298.15 K, ±2 kJ/mol)

### NC(=O)COC(=O)CO

ion formed: atom | deprotonation enthalpy (kJ/mol)
- NC(=O)COC(=O)C[O-]: O | 1453
- [NH-]C(=O)COC(=O)CO: N | 1461
- NC(=O)COC(=O)[CH-]O: C | 1483
- NC(=O)[CH-]OC(=O)CO: C | 1515

### CNC(=O)CC(C)(C)C

- C[N-]C(=O)CC(C)(C)C: N | 1502
- CNC(=O)[CH-]C(C)(C)C: C | 1566